# Isomers, calculated (gas phase, 298.15 K)

## C4H8BNO2 (±1.5 kJ/mol)

| isomer | enthalpy above the lowest of these (kJ/mol) |
| --- | --- |
| C/C=C/C=N/B(O)O | 0.0 |
| C=CC(=N)CB(O)O | 27.0 |
| C=C[C@@H]1C[N@]1B(O)O | 76.6 |
| N[C@@H]1C=C(B(O)O)C1 | 119.0 |

## C6H12N2O2 (±0.8 kJ/mol)

| isomer | enthalpy above the lowest of these (kJ/mol) |
| --- | --- |
| COC/C=N/CNC(C)=O | 0.0 |
| COC/C=N\CNC(C)=O | 11.6 |

## C8H12O2S (±0.9 kJ/mol)

| isomer | enthalpy above the lowest of these (kJ/mol) |
| --- | --- |
| CS[C@@H]1CCC=C[C@H]1C(=O)O | 0.0 |
| CS[C@@H]1CCC=C[C@@H]1C(=O)O | 2.9 |

## C9H13NO4 (±1 kJ/mol)

| isomer | enthalpy above the lowest of these (kJ/mol) |
| --- | --- |
| O=C(O)C/C=N\OC(=O)CC1CCC1 | 0.0 |
| O=C(O)C/C=N/OC(=O)CC1CCC1 | 2.4 |

## C6H6N2O (±0.8 kJ/mol)

| isomer | enthalpy above the lowest of these (kJ/mol) |
| --- | --- |
| C=C[C@@H]1C(=O)N[C@H]1C#N | 0.0 |
| C=C[C@@H]1C(=O)N[C@@H]1C#N | 0.5 |

## C16H12O2 (±3 kJ/mol)

| isomer | enthalpy above the lowest of these (kJ/mol) |
| --- | --- |
| O=Cc1cc2ccc(Cc3ccccc3)cc2o1 | 0.0 |
| C#Cc1cc(C(=O)O)ccc1Cc1ccccc1 | 41.0 |
| c1ccc(Oc2ccc(-c3ccco3)cc2)cc1 | 44.1 |